## Bonds broken and formed (calculated, isolated molecules, 298.15 K, bond dissociation enthalpies in kJ/mol, ±2 kJ/mol)

COCCCCCCN + S -> COCS + CCCCCN; broken C-C in COCCCCCCN 362.3, S-H in S 380.5; formed C-S in COCS 302.8, C-H in CCCCCN 424.5; ΔH 742.8 - 727.3 = 15.5 kJ/mol